Calculated reaction energies (isolated molecules, 298.15 K, ±0.6 kcal/mol)

reaction: type | heat of reaction (kcal/mol) | ΔG (kcal/mol)
- CC(=O)OCNCBr + ClCl (chlorine) = O=C(CCl)OCNCBr + Cl (hydrogen chloride): chlorination of a saturated carbon | -19.6 | -19.2
- CC(=O)OCNCBr + O (water) = CC(=O)O (acetic acid) + OCNCBr: hydrolysis of the C(=O)-O bond | 2.9 | 1.1
- CC(=O)OCNCBr + N (ammonia) = CC(=O)OCNCN + Br (hydrogen bromide): exchange of bromine for amino | 6.0 | 5.8
- CC(=O)OCNCBr + Cl (hydrogen chloride) = CC(=O)OCNCCl + Br (hydrogen bromide): exchange of bromine for chlorine | 2.4 | 2.3
- CC(=O)OCNCC#N + ClCl (chlorine) = CC(=O)OCNC(Cl)C#N + Cl (hydrogen chloride): chlorination of a saturated carbon | -27.0 | -26.6
- CC(=O)OCNCC#N + O (water) = CC(=O)O (acetic acid) + N#CCNCO: hydrolysis of the C(=O)-O bond | 4.6 | 2.5
- CC(=O)OCNCC#N + ClCl (chlorine) = N#CCNCOC(=O)CCl + Cl (hydrogen chloride): chlorination of a saturated carbon | -23.6 | -23.0
- CC(=O)OCNCC#N + O (water) = CC(=O)OCNCC(N)=O: addition of water to the C≡N bond | -20.3 | -9.8
- CC(=O)OCNCC(=O)O + ClCl (chlorine) = CC(=O)OC(Cl)NCC(=O)O + Cl (hydrogen chloride): chlorination of a saturated carbon | -30.6 | -30.4
- CC(=O)OCNCC(=O)O + CO (methanol) = COC(=O)CNCOC(C)=O + O (water): esterification with methanol | -4.3 | -2.7
- CC(=O)OCNCC(=O)O + C (methane) = CC (ethane) + O=COCNCC(=O)O: exchange of groups with methane | 10.5 | 10.3
- CC(=O)OCNCC(=O)O = CNCOC(C)=O + O=C=O (carbon dioxide): loss of carbon dioxide | -7.2 | -18.3
- CC(=O)OCNCC1CC1 + [H][H] (hydrogen) = CCCCNCOC(C)=O: opening of the three-membered ring with hydrogen | -35.4 | -27.8
- CC(=O)OCNCC1CC1 + O (water) = CC(=O)O (acetic acid) + OCNCC1CC1: hydrolysis of the C(=O)-O bond | 5.4 | 4.4
- CC(=O)OCNCC1CC1 + ClCl (chlorine) = O=C(CCl)OCNCC1CC1 + Cl (hydrogen chloride): chlorination of a saturated carbon | -21.9 | -20.6
- CC(=O)OCNCC1CC1 + [H][H] (hydrogen) = CC(=O)OCNCC(C)C: opening of the three-membered ring with hydrogen | -37.4 | -29.4
- CC(=O)OCNCC=O + CO (methanol) = COC(O)CNCOC(C)=O: addition of methanol to the carbonyl group | -8.8 | 4.2
- CC(=O)OCNCC=O + NO (hydroxylamine) = CC(=O)OCNCC=NO + O (water): oxime formation | -11.2 | -10.0
- CC(=O)OCNCC=O + O (water) = CC(=O)OCNCC(O)O: hydration of the carbonyl group | -8.3 | 2.3
- CC(=O)OCNCC=O + ClCl (chlorine) = CC(=O)OC(Cl)NCC=O + Cl (hydrogen chloride): chlorination of a saturated carbon | -29.6 | -29.8
- CC(=O)OCNCCl + ClCl (chlorine) = O=C(CCl)OCNCCl + Cl (hydrogen chloride): chlorination of a saturated carbon | -19.1 | -18.8
- CC(=O)OCNCCl + C (methane) = CC (ethane) + O=COCNCCl: exchange of groups with methane | 13.1 | 12.1
- CC(=O)OCNCCl + ClCl (chlorine) = CC(=O)OCNC(Cl)Cl + Cl (hydrogen chloride): chlorination of a saturated carbon | -25.8 | -25.1
- CC(=O)OCNCCl + O (water) = CC(=O)OCNCO + Cl (hydrogen chloride): exchange of chlorine for hydroxyl | 4.8 | 4.9
- CC(=O)OCNCN + C (methane) = CC (ethane) + NCNCOC=O: exchange of groups with methane | 11.1 | 11.0
- CC(=O)OCNCN + O (water) = CC(=O)O (acetic acid) + NCNCO: hydrolysis of the C(=O)-O bond | 4.7 | 3.5
- CC(=O)OCNCN + ClCl (chlorine) = CC(=O)OC(Cl)NCN + Cl (hydrogen chloride): chlorination of a saturated carbon | -29.8 | -29.3
- CC(=O)OCNCN + ClCl (chlorine) = CC(=O)OCNC(N)Cl + Cl (hydrogen chloride): chlorination of a saturated carbon | -34.0 | -33.3
- CC(=O)OCNCOC(C)=O + ClCl (chlorine) = CC(=O)OCNC(Cl)OC(C)=O + Cl (hydrogen chloride): chlorination of a saturated carbon | -27.8 | -27.1
- CC(=O)OCNCOC(C)=O + C (methane) = CC (ethane) + CC(=O)OCNCOC=O: exchange of groups with methane | 10.0 | 9.7
- CC(=O)OCNCOC(C)=O + ClCl (chlorine) = CC(=O)OCNCOC(=O)CCl + Cl (hydrogen chloride): chlorination of a saturated carbon | -23.5 | -22.2
- CC(=O)OCNCOC(C)=O + O (water) = CC(=O)O (acetic acid) + CC(=O)OCNCO: hydrolysis of the C(=O)-O bond | 3.4 | 1.7